Computed positions (Å) and forces (meV/Å, ±9), distorted molecules. Atoms in the order of the SMILES, hydrogens last

**C=C(C)[C@H]1CC[C@@H]1c1ccc(Cl)cc1**

Energy above the relaxed shape: 394 meV

29
positions, forces
C 1.746 -2.866 -1.139 1773 -1459 2027
C 0.861 -1.905 -0.991 144 -255 605
C 0.260 -1.275 -2.152 -1626 907 -1088
C 0.415 -1.426 0.335 -999 11 381
C 1.083 -1.843 1.675 1004 525 -1730
C 0.813 -0.443 2.153 1137 1529 1427
C 0.679 0.078 0.715 1395 -592 -563
C -0.294 1.143 0.375 -623 -134 -94
C -1.651 1.037 0.757 426 1059 -799
C -2.583 2.021 0.399 514 -1080 621
C -2.153 3.097 -0.342 618 672 -345
Cl -3.269 4.337 -0.741 -398 346 -158
C -0.829 3.246 -0.746 787 -1079 243
C 0.107 2.232 -0.387 -2148 1156 53
H 2.064 -3.206 -2.095 128 -180 -638
H 2.269 -3.350 -0.247 -915 691 -1326
H 0.558 -1.675 -3.115 407 -93 46
H 0.406 -0.197 -2.151 212 149 -56
H -0.836 -1.375 -2.142 103 -49 179
H -0.672 -1.617 0.439 316 183 -141
H 0.661 -2.647 2.214 -308 -931 490
H 2.159 -1.982 1.477 -394 -139 356
H 1.617 0.038 2.769 -729 -350 -433
H -0.116 -0.357 2.705 -228 4 -21
H 1.708 0.329 0.282 -1237 -176 675
H -1.976 0.183 1.296 -246 -569 481
H -3.610 1.940 0.726 13 54 -123
H -0.503 4.097 -1.342 -238 -193 221
H 1.105 2.348 -0.698 1117 -8 -289

Bond to hydrogen, length, relaxed length, force on H away from its neighbour:
C1–H15 1.063 1.082 669
C1–H16 1.142 1.080 -1748
C3–H17 1.085 1.088 105
C3–H18 1.088 1.092 176
C3–H19 1.101 1.091 -96
C4–H20 1.109 1.095 -355
C5–H21 1.056 1.088 1082
C5–H22 1.103 1.089 -431
C6–H23 1.121 1.088 -911
C6–H24 1.084 1.090 185
C7–H25 1.144 1.092 -1406
C9–H26 1.061 1.084 778
C10–H27 1.081 1.080 -54
C13–H28 1.089 1.079 -343
C14–H29 1.052 1.082 1144

**NC(=O)/C=C\[C@H](O)c1ccc([N+](=O)[O-])cc1**

Energy above the relaxed shape: 6656 meV

26
positions, forces
N 1.566 -2.571 3.835 8349 -2954 16796
C 1.149 -2.255 2.800 -9566 -1744 -11953
O 0.138 -2.972 2.375 1110 1768 -291
C 1.767 -1.324 1.988 837 3636 -4382
C 1.199 -0.725 0.785 4590 -2933 8558
C -0.093 -0.930 0.408 -6628 4070 -1759
O -0.183 -2.066 -0.263 -731 -2191 -2738
C -0.576 0.227 -0.633 3037 -1561 3746
C -0.487 1.584 -0.262 4028 -10386 12943
C -0.872 2.442 -0.970 -2475 15598 -9416
C -0.927 2.186 -2.365 -2748 896 117
N -1.452 3.229 -3.277 33 6780 563
O -1.738 3.142 -4.439 48 -3456 -1200
O -1.535 4.518 -2.893 830 -4001 1590
C -1.049 0.897 -2.756 -9 701 -2394
C -0.761 -0.125 -1.892 -822 -192 -619
H 1.227 -3.291 4.497 -470 600 -1649
H 2.393 -2.122 4.334 -1474 -376 -1489
H 2.806 -1.143 2.342 -641 483 -925
H 1.821 -0.033 0.447 2362 2849 -2236
H -0.899 -0.839 1.201 1203 -287 -189
H -0.128 -2.727 0.392 123 -1788 1422
H -0.220 1.864 0.867 -607 -988 -2347
H -0.837 3.610 -0.669 -370 -2866 -740
H -1.387 0.768 -3.758 93 -477 -703
H -0.779 -1.146 -2.116 -101 -1181 -706

Bond to hydrogen, length, relaxed length, force on H away from its neighbour:
N1–H17 1.035 1.003 -1318
N1–H18 1.065 1.001 -2001
C4–H19 1.112 1.083 -814
C5–H20 0.990 1.084 4239
C6–H21 1.134 1.096 -1010
O7–H22 0.932 0.969 2274
C9–H23 1.193 1.082 -2588
C10–H24 1.207 1.079 -2969
C15–H25 1.065 1.078 689
C16–H26 1.045 1.078 1306

**CC(=O)OCCB(O)O**

Energy above the relaxed shape: 8014 meV

18
positions, forces
C 2.415 1.201 1.081 3026 -3552 5334
C 1.066 1.285 0.857 -30 16336 8286
O 0.568 2.456 1.316 485 -4017 -2465
O 0.438 0.389 0.527 -7832 -11132 -4571
C -1.168 0.474 0.358 3542 2436 3715
C -1.641 -0.752 0.056 -726 -6703 -5203
B -1.010 -1.228 -1.628 -9176 -3308 4443
O 0.161 -1.485 -1.855 10731 4693 2106
O -1.835 -2.237 -2.213 2104 1469 -4760
H 2.557 0.214 1.811 84 2195 -2182
H 2.875 2.019 1.594 -101 437 -296
H 2.674 1.027 0.145 3272 -1129 -4085
H -1.085 1.221 -0.311 -1032 2419 -2394
H -1.545 0.778 1.281 112 1332 1668
H -2.694 -0.701 -0.214 -183 135 435
H -1.483 -1.665 0.764 -114 1956 -1159
H 0.642 -0.653 -1.078 -1200 -3627 -3164
H -1.219 -2.372 -3.204 -2962 57 4292

Bond to hydrogen, length, relaxed length, force on H away from its neighbour:
C1–H10 1.236 1.089 -3032
C1–H11 1.070 1.084 149
C1–H12 0.987 1.089 4933
C5–H13 1.006 1.090 3302
C5–H14 1.042 1.087 1825
C6–H15 1.088 1.090 75
C6–H16 1.166 1.094 -2251
O8–H17 1.236 0.961 -4898
O9–H18 1.175 0.961 -5181

**CP(C)/C=N/CC(N)=O**

Energy above the relaxed shape: 853 meV

20
positions, forces
C -1.532 0.737 -1.659 144 5308 3707
P 0.182 0.787 -2.091 495 -609 -653
C 0.183 -0.880 -2.868 662 -140 -166
C 0.985 0.335 -0.523 -154 29 131
N 0.491 0.618 0.615 8 -27 -46
C 1.279 0.278 1.786 22 -27 15
C 0.451 -0.365 2.887 25 -34 42
N -0.886 -0.263 2.730 -13 41 -59
O 0.986 -0.907 3.834 -3 15 -23
H -1.662 1.786 -0.891 433 -2654 -1967
H -1.861 0.025 -0.975 -537 -1759 623
H -2.195 1.039 -2.401 -1056 -123 -1551
H -0.319 -1.624 -2.249 14 63 24
H 1.209 -1.197 -3.050 -7 -135 -81
H -0.321 -0.818 -3.831 -13 32 -1
H 1.970 -0.145 -0.609 5 20 -38
H 2.118 -0.390 1.568 -12 11 2
H 1.683 1.198 2.212 -3 9 -5
H -1.253 0.227 1.933 7 -6 23
H -1.486 -0.616 3.451 -17 -15 21

Bond to hydrogen, length, relaxed length, force on H away from its neighbour:
C1–H10 1.307 1.089 -3330
C1–H11 1.041 1.090 1783
C1–H12 1.040 1.088 1744
C3–H13 1.090 1.090 -36
C3–H14 1.089 1.089 46
C3–H15 1.089 1.089 9
C4–H16 1.099 1.099 -1
C6–H17 1.094 1.094 -16
C6–H18 1.091 1.091 5
N8–H19 1.005 1.005 -24
N8–H20 1.002 1.002 31